**Computed electron affinities of radicals (isolated molecules, 298.15 K, from a machine-learned potential, ±2 kJ/mol)**

| radical | anion | electron affinity (kJ/mol) |
| --- | --- | --- |
| Fc1ccc(C2=CN=C[N]2)cc1 | Fc1ccc(-c2cnc[n-]2)cc1 | 270.0 |
| ClC1=CN=C[N]1 | Clc1cnc[n-]1 | 279.1 |
| FC(F)(F)c1ccc(C2=CN=C[N]2)cc1 | FC(F)(F)c1ccc(-c2cnc[n-]2)cc1 | 298.0 |
| FC(F)C1=CN=C[N]1 | FC(F)c1cnc[n-]1 | 315.7 |